Distorted molecules, calculated positions (Å) and forces (kJ/mol/Å, ±0.9). Atoms in the order of the SMILES, hydrogens last

Nc1ccc(/C=C/C=C\C=C\B(O)O)cc1

Energy above the relaxed shape: 1088.9 kJ/mol

atom x y z Fx Fy Fz
N1 4.588 3.035 -2.069 -846.5 -44.7 -56.5
C2 3.624 2.268 -1.379 1041.5 199.2 680.0
C3 4.121 1.916 0.048 425.1 275.9 -454.1
C4 3.347 1.172 0.750 85.4 -130.2 399.5
C5 2.083 0.830 0.496 -582.0 37.7 -497.7
C6 1.242 0.134 1.402 145.4 -60.0 151.2
C7 0.057 -0.418 1.184 -300.4 22.3 -225.8
C8 -0.753 -1.087 2.106 -352.4 -496.0 457.8
C9 -2.120 -1.809 2.008 437.5 319.0 -201.1
C10 -2.928 -1.734 0.711 1579.3 575.2 446.3
C11 -3.973 -2.221 0.717 -1813.8 -723.5 -116.3
B12 -4.931 -2.068 -0.547 -23.8 -58.5 -256.1
O13 -4.391 -1.374 -1.634 -113.1 33.7 -115.3
O14 -6.137 -2.707 -0.824 2144.4 -299.3 3192.0
C15 1.479 1.250 -0.779 1700.2 361.5 540.5
C16 2.450 1.997 -1.683 -800.4 -355.3 139.5
H17 4.325 2.981 -2.989 34.8 46.8 -264.8
H18 5.453 3.051 -1.847 661.3 -31.9 182.2
H19 5.270 2.147 0.456 -316.3 -42.1 -144.2
H20 3.738 0.854 1.684 19.4 -33.9 91.0
H21 1.706 -0.045 2.370 -20.2 -4.8 15.5
H22 -0.533 -0.281 0.227 124.1 6.9 68.2
H23 -0.277 -1.416 3.183 -88.6 124.4 -252.4
H24 -2.561 -2.340 2.856 44.4 29.7 -20.0
H25 -2.417 -1.220 -0.037 24.1 68.0 -140.3
H26 -4.499 -2.752 1.572 114.1 65.4 -68.6
H27 -4.972 -1.329 -2.468 133.5 -22.0 220.2
H28 -6.532 -2.652 -1.392 -2041.7 329.1 -3017.4
H29 0.694 1.087 -1.112 -1267.7 -272.2 -468.1
H30 2.125 2.368 -2.563 -147.8 79.7 -285.4

CC(=O)OCOCF

Energy above the relaxed shape: 57.9 kJ/mol

atom x y z Fx Fy Fz
C1 -1.311 1.263 -2.044 102.3 468.2 851.9
C2 -0.775 0.334 -0.932 -33.4 -11.1 -132.3
O3 -0.450 -0.800 -1.167 16.0 -25.8 25.0
O4 -0.708 0.886 0.301 -19.7 30.9 -45.0
C5 -0.171 0.052 1.316 7.8 -5.7 -5.8
O6 1.224 0.014 1.215 -4.6 2.2 1.7
C7 1.756 -1.241 1.009 2.7 -2.9 -2.4
F8 1.740 -1.960 2.189 -0.4 -0.5 1.8
H9 -2.237 1.738 -1.579 81.1 -68.6 -100.5
H10 -0.585 2.141 -2.021 -77.2 -105.9 -55.0
H11 -1.428 0.834 -2.888 -71.7 -283.6 -539.1
H12 -0.447 0.540 2.244 -0.9 1.9 0.0
H13 -0.596 -0.947 1.244 -0.5 0.1 -0.2
H14 1.184 -1.807 0.278 -0.3 0.4 -0.6
H15 2.793 -1.104 0.718 -1.3 0.4 0.6

NCC[C@H](Br)c1ccc(C(F)(F)F)cc1

Energy above the relaxed shape: 15.1 kJ/mol

atom x y z Fx Fy Fz
N1 3.003 -1.023 -0.705 -1.4 3.1 0.8
C2 2.647 0.224 -0.027 10.6 -0.3 -9.9
C3 2.044 1.210 -1.018 150.8 51.4 -152.6
C4 0.812 0.639 -1.705 7.2 0.7 -11.1
Br5 0.175 1.939 -3.034 -1.2 -0.2 0.5
C6 -0.291 0.287 -0.754 -0.8 -1.4 3.2
C7 -0.658 -1.048 -0.601 2.9 2.8 -1.8
C8 -1.634 -1.413 0.319 -1.6 -3.6 -0.5
C9 -2.249 -0.436 1.090 -1.0 -0.2 1.7
C10 -3.263 -0.833 2.120 1.4 -0.8 -0.4
F11 -4.142 0.144 2.364 -0.9 1.0 -0.1
F12 -2.681 -1.132 3.293 -0.5 -0.1 -0.6
F13 -3.958 -1.913 1.749 0.7 0.5 0.3
C14 -1.894 0.902 0.945 -0.9 1.4 1.6
C15 -0.919 1.258 0.026 2.2 3.9 -2.1
H16 3.314 -1.712 -0.035 0.2 -1.7 1.6
H17 3.779 -0.866 -1.337 -0.4 1.1 0.1
H18 1.911 -0.014 0.741 -3.0 0.3 0.2
H19 3.492 0.708 0.474 -1.1 0.0 -0.5
H20 1.780 2.133 -0.500 6.7 2.2 -6.8
H21 2.855 1.496 -1.856 -168.9 -59.0 174.3
H22 1.082 -0.232 -2.291 -0.3 0.9 0.9
H23 -0.168 -1.804 -1.199 0.2 -0.7 0.4
H24 -1.920 -2.449 0.429 0.5 1.2 0.1
H25 -2.384 1.658 1.541 0.0 -0.2 -0.3
H26 -0.659 2.301 -0.106 -1.0 -2.5 1.0